**Enthalpies of isomers (computed, gas phase, 298.15 K)**

**C9H16O (±0.8 kJ/mol)**

isomer	enthalpy above the lowest of these (kJ/mol)
C=C[C@H]1CCCC[C@H]1OC	0.0
C=C[C@H]1CCCC[C@@H]1OC	0.7

**C13H14O3 (±1.1 kJ/mol)**

isomer	enthalpy above the lowest of these (kJ/mol)
CC(=O)O/C=C\[C@H]1C[C@@H]1Oc1ccccc1	0.0
CC(=O)O/C=C\[C@H]1C[C@H]1Oc1ccccc1	2.8
CC(=O)O/C=C/[C@H]1C[C@@H]1Oc1ccccc1	4.0
CC(=O)O/C=C/[C@H]1C[C@H]1Oc1ccccc1	5.1

**C5H8BFO3 (±0.8 kJ/mol)**

isomer	enthalpy above the lowest of these (kJ/mol)
C=CO[C@H](F)/C=C/B(O)O	0.0
C=CO[C@H](F)/C=C\B(O)O	0.1

**C4H7F3O2 (±1.7 kJ/mol)**

isomer	enthalpy above the lowest of these (kJ/mol)
CC(O)(O)CC(F)(F)F	0.0
C[C@H](O)COC(F)(F)F	40.6
OC[C@H](O)CC(F)(F)F	43.1

**C18H29NO2SSi (±4 kJ/mol)**

isomer	enthalpy above the lowest of these (kJ/mol)
CC[C@H]1C[C@H](C(=O)Nc2ccccc2)SC[C@H]1OC[Si](C)(C)C	0.0
C=Cc1cc([Si](C)(C)C)ccc1CN(CSC)[C@H]1C[C@@H]1OCO	234.0

**C6H6O4 (±0.8 kJ/mol)**

isomer	enthalpy above the lowest of these (kJ/mol)
O=C/C=C/C(=O)CC(=O)O	0.0
O=C/C=C\C(=O)CC(=O)O	11.6

**C9H17NO (±0.9 kJ/mol)**

isomer	enthalpy above the lowest of these (kJ/mol)
CCO[C@H]1CC[C@H]2NCC[C@H]21	0.0
CCO[C@H]1CC[C@@H]2NCC[C@@H]21	0.5
CCO[C@H]1CC[C@H]2NCC[C@@H]21	44.2
CCO[C@H]1CC[C@@H]2NCC[C@H]21	45.2

**C8H11FN2O4S (±3 kJ/mol)**

isomer	enthalpy above the lowest of these (kJ/mol)
COC(=O)O[C@]1(C#N)C[C@@H](F)N[C@@H](OC)S1	0.0
CO[C@H](CCO)[C@@H](C(=O)O)c1nnc(F)s1	9.9